Reaction thermochemistry, computed (gas phase, 298.15 K, machine-learned potential, ±3 kJ/mol)

reaction: type, reaction enthalpy (kJ/mol), ΔG (kJ/mol)
NCc1coc(C(=O)CCl)n1 + Cl → CC(=O)c1nc(CN)co1 + ClCl: reverse of the chlorination of a saturated carbon, 98, 95
CC=O + Cc1nc(CN)co1 → CC(=O)c1nc(CN)co1 + C: reverse of the exchange of groups with methane, -21, -12
CC(O)c1nc(CN)co1 → CC(=O)c1nc(CN)co1 + [H][H]: reverse of the hydrogenation of the C=O bond, 67, 29
COC(C)(O)c1nc(CN)co1 → CC(=O)c1nc(CN)co1 + CO: reverse of the addition of methanol to the carbonyl group, 37, -19
CC(=NO)c1nc(CN)co1 + O → CC(=O)c1nc(CN)co1 + NO: reverse of the oxime formation, 52, 45
CC(O)(O)c1nc(CN)co1 → CC(=O)c1nc(CN)co1 + O: reverse of the hydration of the carbonyl group, 20, -30
CC(=O)c1nc(C(N)Cl)co1 + Cl → CC(=O)c1nc(CN)co1 + ClCl: reverse of the chlorination of a saturated carbon, 138, 135
CC(=O)c1nc(CN)c([N+](=O)[O-])o1 + O → CC(=O)c1nc(CN)co1 + O[N+](=O)[O-]: reverse of the nitration of the aromatic ring with nitric acid, 88, 82
CC=O + Cc1nc(CO)co1 → CC(=O)c1nc(CO)co1 + C: reverse of the exchange of groups with methane, -19, -10
O=C(CCl)c1nc(CO)co1 + Cl → CC(=O)c1nc(CO)co1 + ClCl: reverse of the chlorination of a saturated carbon, 97, 95
CC(=O)c1nc(CO)c([N+](=O)[O-])o1 + O → CC(=O)c1nc(CO)co1 + O[N+](=O)[O-]: reverse of the nitration of the aromatic ring with nitric acid, 91, 83
CC(O)(O)c1nc(CO)co1 → CC(=O)c1nc(CO)co1 + O: reverse of the hydration of the carbonyl group, 20, -30
CN=C(C)c1nc(CO)co1 + O → CC(=O)c1nc(CO)co1 + CN: reverse of the imine formation with methylamine, 11, 7
CC(=O)c1nc(C)co1 + CO → CC(=O)c1nc(CO)co1 + C: reverse of the exchange of groups with methane, -16, -8
CC(=NO)c1nc(CO)co1 + O → CC(=O)c1nc(CO)co1 + NO: reverse of the oxime formation, 53, 46
CC(=O)c1nc(C(O)Cl)co1 + Cl → CC(=O)c1nc(CO)co1 + ClCl: reverse of the chlorination of a saturated carbon, 134, 130
CC(=O)c1nc(Cc2ccccc2Cl)co1 + Cl → CC(=O)c1nc(Cc2ccccc2)co1 + ClCl: reverse of the chlorination of the aromatic ring, 127, 124
CC(O)(C#N)c1nc(Cc2ccccc2)co1 → CC(=O)c1nc(Cc2ccccc2)co1 + C#N: reverse of the addition of hydrogen cyanide to the carbonyl group, 39, -11
O=C(CCl)c1nc(Cc2ccccc2)co1 + Cl → CC(=O)c1nc(Cc2ccccc2)co1 + ClCl: reverse of the chlorination of a saturated carbon, 98, 95
CC(O)(O)c1nc(Cc2ccccc2)co1 → CC(=O)c1nc(Cc2ccccc2)co1 + O: reverse of the hydration of the carbonyl group, 20, -31
CC(=O)c1nc(Cc2cccc(Cl)c2)co1 + Cl → CC(=O)c1nc(Cc2ccccc2)co1 + ClCl: reverse of the chlorination of the aromatic ring, 126, 123
CC(=O)c1nc(C(Cl)c2ccccc2)co1 + Cl → CC(=O)c1nc(Cc2ccccc2)co1 + ClCl: reverse of the chlorination of a saturated carbon, 112, 110
CC(=O)c1nc(Cc2ccccc2[N+](=O)[O-])co1 + O → CC(=O)c1nc(Cc2ccccc2)co1 + O[N+](=O)[O-]: reverse of the nitration of the aromatic ring with nitric acid, 122, 113
CC + O=Cc1nc(Cc2ccccc2)co1 → CC(=O)c1nc(Cc2ccccc2)co1 + C: reverse of the exchange of groups with methane, -45, -42
CN=C(C)c1nc(N(C)C)co1 + O → CC(=O)c1nc(N(C)C)co1 + CN: reverse of the imine formation with methylamine, 9, 4
CC(=O)c1nc(N(C)C)c([N+](=O)[O-])o1 + O → CC(=O)c1nc(N(C)C)co1 + O[N+](=O)[O-]: reverse of the nitration of the aromatic ring with nitric acid, 90, 85
CC(=O)c1nc(N(C)C)c(Cl)o1 + Cl → CC(=O)c1nc(N(C)C)co1 + ClCl: reverse of the chlorination of the aromatic ring, 97, 95
CN(C)c1coc(C(C)(O)O)n1 → CC(=O)c1nc(N(C)C)co1 + O: reverse of the hydration of the carbonyl group, 19, -32
CC(O)c1nc(N(C)C)co1 → CC(=O)c1nc(N(C)C)co1 + [H][H]: reverse of the hydrogenation of the C=O bond, 66, 28
CN(C)c1coc(C(=O)CCl)n1 + Cl → CC(=O)c1nc(N(C)C)co1 + ClCl: reverse of the chlorination of a saturated carbon, 99, 96
CC=O + Cc1nc(N(C)C)co1 → CC(=O)c1nc(N(C)C)co1 + C: reverse of the exchange of groups with methane, -23, -14
COC(C)(O)c1nc(N(C)C)co1 → CC(=O)c1nc(N(C)C)co1 + CO: reverse of the addition of methanol to the carbonyl group, 39, -17
CC(O)(O)c1nc([N+](=O)[O-])co1 → CC(=O)c1nc([N+](=O)[O-])co1 + O: reverse of the hydration of the carbonyl group, 22, -28
CC=O + Cc1nc([N+](=O)[O-])co1 → CC(=O)c1nc([N+](=O)[O-])co1 + C: reverse of the exchange of groups with methane, -14, -5
COC(C)(O)c1nc([N+](=O)[O-])co1 → CC(=O)c1nc([N+](=O)[O-])co1 + CO: reverse of the addition of methanol to the carbonyl group, 41, -15
CC(O)(C#N)c1nc([N+](=O)[O-])co1 → CC(=O)c1nc([N+](=O)[O-])co1 + C#N: reverse of the addition of hydrogen cyanide to the carbonyl group, 34, -15
O=C(CCl)c1nc([N+](=O)[O-])co1 + Cl → CC(=O)c1nc([N+](=O)[O-])co1 + ClCl: reverse of the chlorination of a saturated carbon, 94, 91
CC(=O)c1nc(N)co1 + 2 O → CC(=O)c1nc([N+](=O)[O-])co1 + 3 [H][H]: reverse of the reduction of the nitro group with hydrogen, 486, 473
CC(=NO)c1nc([N+](=O)[O-])co1 + O → CC(=O)c1nc([N+](=O)[O-])co1 + NO: reverse of the oxime formation, 57, 49
CC(=O)c1nc([N+](=O)[O-])c([N+](=O)[O-])o1 + O → CC(=O)c1nc([N+](=O)[O-])co1 + O[N+](=O)[O-]: reverse of the nitration of the aromatic ring with nitric acid, 49, 44